## Calculated torsional profiles of O=[N+]([O-])[C@@H]1C[C@@H]1Cl (gas phase, the rest relaxed at each angle, atoms numbered as in the SMILES, hydrogens last, ±0.004 eV)

{"o1_n2_c4_c5_angle_degrees": 0, "energy_ev": 0.001}
{"o1_n2_c4_c5_angle_degrees": 30, "energy_ev": 0.025}
{"o1_n2_c4_c5_angle_degrees": 60, "energy_ev": 0.137}
{"o1_n2_c4_c5_angle_degrees": 90, "energy_ev": 0.217}
{"o1_n2_c4_c5_angle_degrees": 120, "energy_ev": 0.173}
{"o1_n2_c4_c5_angle_degrees": 150, "energy_ev": 0.062}
{"o1_n2_c4_c5_angle_degrees": 180, "energy_ev": 0.000}
{"o1_n2_c4_c5_angle_degrees": 210, "energy_ev": 0.025}
{"o1_n2_c4_c5_angle_degrees": 240, "energy_ev": 0.130}
{"o1_n2_c4_c5_angle_degrees": 270, "energy_ev": 0.217}
{"o1_n2_c4_c5_angle_degrees": 300, "energy_ev": 0.163}
{"o1_n2_c4_c5_angle_degrees": 330, "energy_ev": 0.061}